## Computed conformers (gas phase, atoms numbered as in the SMILES, hydrogens last, ±0.4 kJ/mol)

### CS[C@H]1C(=O)N[C@H]1CC#N

conformer,shape,energy above the lowest (kJ/mol)
1,C1-S2-C3-C4 71°; N6-C7-C8-C9 -66°,0.0
2,C1-S2-C3-C4 163°; N6-C7-C8-C9 176°,0.9
3,C1-S2-C3-C4 172°; N6-C7-C8-C9 -65°,3.9
4,C1-S2-C3-C4 70°; N6-C7-C8-C9 -180°,5.6
5,C1-S2-C3-C4 70°; N6-C7-C8-C9 33°,12.6

### CS[C@H]1C(=O)N[C@H]1CO

conformer,shape,energy above the lowest (kJ/mol)
1,C1-S2-C3-C4 65°; N6-C7-C8-O9 39°; C7-C8-O9-H18 67°,0.0
2,C1-S2-C3-C4 78°; N6-C7-C8-O9 176°; C7-C8-O9-H18 -71°,1.7
3,C1-S2-C3-C4 71°; N6-C7-C8-O9 -69°; C7-C8-O9-H18 174°,3.4
4,C1-S2-C3-C4 159°; N6-C7-C8-O9 172°; C7-C8-O9-H18 -80°,4.6
5,C1-S2-C3-C4 173°; N6-C7-C8-O9 -69°; C7-C8-O9-H18 171°,8.5

### CS[C@H]1C(=O)N[C@@H]1CO

conformer,shape,energy above the lowest (kJ/mol)
1,C1-S2-C3-C4 73°; N6-C7-C8-O9 -52°; C7-C8-O9-H18 54°,0.0
2,C1-S2-C3-C4 -41°; N6-C7-C8-O9 -52°; C7-C8-O9-H18 54°,0.5
3,C1-S2-C3-C4 -41°; N6-C7-C8-O9 68°; C7-C8-O9-H18 -177°,2.1
4,C1-S2-C3-C4 71°; N6-C7-C8-O9 69°; C7-C8-O9-H18 -177°,3.1

### CS[C@H]1C(=O)N[C@H]1Cl

conformer,shape,energy above the lowest (kJ/mol)
1,C1-S2-C3-C4 -31°,0.0
2,C1-S2-C3-C4 76°,4.7
3,C1-S2-C3-C4 -178°,6.5

### CS[C@H]1C(=O)N[C@H]1c1ccc(C(F)(F)F)cc1

conformer,shape,energy above the lowest (kJ/mol)
1,C1-S2-C3-C4 -36°; N6-C7-C8-C9 174°; C10-C11-C12-F13 -152°,0.0
2,C1-S2-C3-C4 -37°; N6-C7-C8-C9 -8°; C10-C11-C12-F13 -48°,0.2
3,C1-S2-C3-C4 74°; N6-C7-C8-C9 19°; C10-C11-C12-F13 -92°,1.0
4,C1-S2-C3-C4 74°; N6-C7-C8-C9 -155°; C10-C11-C12-F13 33°,1.2
5,C1-S2-C3-C4 -178°; N6-C7-C8-C9 30°; C10-C11-C12-F13 -27°,3.4

### CS[C@H]1C(=O)N[C@@H]1c1ccc(C)cc1

conformer,shape,energy above the lowest (kJ/mol)
1,C1-S2-C3-C4 -39°; N6-C7-C8-C9 151°,0.0
2,C1-S2-C3-C4 -40°; N6-C7-C8-C9 -34°,0.0
3,C1-S2-C3-C4 -39°; N6-C7-C8-C9 -29°,0.1
4,C1-S2-C3-C4 72°; N6-C7-C8-C9 153°,1.6
5,C1-S2-C3-C4 -175°; N6-C7-C8-C9 -35°,5.4